# Calculated conformers (gas phase, atoms numbered as in the SMILES, hydrogens last, ±0.1 kcal/mol)

## CC(=O)N[C@H](C)[C@H]1CCC[C@H](N(/C=N\O)C(C)=O)C1

| conformer | shape | ΔE (kcal/mol) |
| --- | --- | --- |
| 1 | C1-C2-N4-C5 179°; C2-N4-C5-C6 -132°; N4-C5-C7-C8 -85°; C10-C11-N12-C13 -41°; C11-N12-C13-N14 -120°; C5 on C7 axial; N12 on C11 equatorial | 0.00 |
| 2 | C1-C2-N4-C5 179°; C2-N4-C5-C6 -134°; N4-C5-C7-C8 174°; C10-C11-N12-C13 -83°; C11-N12-C13-N14 -130°; C5 on C7 axial; N12 on C11 equatorial | 3.11 |
| 3 | C1-C2-N4-C5 -177°; C2-N4-C5-C6 -81°; N4-C5-C7-C8 171°; C10-C11-N12-C13 86°; C11-N12-C13-N14 -120°; hydrogen bond N4-H···O18 2.24 Å | 4.32 |
| 4 | C1-C2-N4-C5 -178°; C2-N4-C5-C6 -81°; N4-C5-C7-C8 170°; C10-C11-N12-C13 116°; C11-N12-C13-N14 -45° | 4.41 |
| 5 | C1-C2-N4-C5 -179°; C2-N4-C5-C6 44°; N4-C5-C7-C8 -78°; C10-C11-N12-C13 -80°; C11-N12-C13-N14 120°; C5 on C7 axial; N12 on C11 equatorial | 5.39 |

## CC(=O)N[C@H](C)[C@H]1CCC[C@@H](N(/C=N/O)C(C)=O)C1

| conformer | shape | ΔE (kcal/mol) |
| --- | --- | --- |
| 1 | C1-C2-N4-C5 179°; C2-N4-C5-C6 65°; N4-C5-C7-C8 -175°; C10-C11-N12-C13 -117°; C11-N12-C13-N14 0°; C5 on C7 equatorial; N12 on C11 equatorial | 0.00 |
| 2 | C1-C2-N4-C5 -8°; C2-N4-C5-C6 -100°; N4-C5-C7-C8 -63°; C10-C11-N12-C13 -115°; C11-N12-C13-N14 0°; C5 on C7 equatorial; N12 on C11 equatorial | 1.62 |
| 3 | C1-C2-N4-C5 12°; C2-N4-C5-C6 -151°; N4-C5-C7-C8 67°; C10-C11-N12-C13 64°; C11-N12-C13-N14 1°; C5 on C7 equatorial; N12 on C11 equatorial | 2.33 |
| 4 | C1-C2-N4-C5 179°; C2-N4-C5-C6 -127°; N4-C5-C7-C8 175°; C10-C11-N12-C13 -131°; C11-N12-C13-N14 -140°; C5 on C7 equatorial; N12 on C11 equatorial | 2.72 |
| 5 | C1-C2-N4-C5 -178°; C2-N4-C5-C6 -137°; N4-C5-C7-C8 -179°; C10-C11-N12-C13 57°; C11-N12-C13-N14 2° | 4.15 |

## CC(=O)N[C@H](C)[C@H]1CN[C@H]2N[C@@H]3C[C@H](C(=O)O)N[C@@H]3C[C@@]21C(=O)O

| conformer | shape | ΔE (kcal/mol) |
| --- | --- | --- |
| 1 | C1-C2-N4-C5 173°; C2-N4-C5-C6 64°; N4-C5-C7-C8 -172°; C13-C14-C15-O16 -22°; C14-C15-O17-H43 175°; hydrogen bond N11-H···O16 2.17 Å; hydrogen bond O24-H···N9 1.71 Å | 0.00 |
| 2 | C1-C2-N4-C5 177°; C2-N4-C5-C6 -134°; N4-C5-C7-C8 -59°; C13-C14-C15-O16 -27°; C14-C15-O17-H43 175°; N9 on C10 equatorial; C13 on C12 axial; N18 on C19 equatorial; C22 on C21 axial; C7 on C21 equatorial; hydrogen bond N4-H···O23 2.29 Å; hydrogen bond O24-H···N9 1.74 Å | 0.65 |
| 3 | C1-C2-N4-C5 -176°; C2-N4-C5-C6 -116°; N4-C5-C7-C8 -173°; C13-C14-C15-O16 -29°; C14-C15-O17-H43 176°; N9 on C10 equatorial; C13 on C12 axial; N18 on C19 equatorial; C22 on C21 axial; C7 on C21 equatorial; hydrogen bond N9-H···O23 2.19 Å | 3.83 |
| 4 | C1-C2-N4-C5 -6°; C2-N4-C5-C6 -120°; N4-C5-C7-C8 -54°; C13-C14-C15-O16 -111°; C14-C15-O17-H43 -180°; N9 on C10 equatorial; C13 on C12 axial; N18 on C19 equatorial; C22 on C21 axial; C7 on C21 equatorial; hydrogen bond O24-H···N9 1.74 Å | 4.28 |
| 5 | C1-C2-N4-C5 180°; C2-N4-C5-C6 -136°; N4-C5-C7-C8 -61°; C13-C14-C15-O16 -124°; C14-C15-O17-H43 -5°; hydrogen bond N18-H···O16 2.17 Å; hydrogen bond O24-H···N9 1.71 Å | 4.54 |

## CC(=O)N[C@H](C)[C@H]1CN[C@@H]2N[C@H]3C[C@@H](C(=O)O)N[C@H]3C[C@@]21C(=O)O

| conformer | shape | ΔE (kcal/mol) |
| --- | --- | --- |
| 1 | C1-C2-N4-C5 -176°; C2-N4-C5-C6 -112°; N4-C5-C7-C8 177°; C13-C14-C15-O16 -119°; C14-C15-O17-H43 -9°; N9 on C10 axial; C13 on C12 equatorial; N18 on C19 axial; C22 on C21 axial; C7 on C21 equatorial; hydrogen bond O17-H···N11 1.81 Å; hydrogen bond N18-H···O23 2.18 Å | 0.00 |
| 2 | C1-C2-N4-C5 178°; C2-N4-C5-C6 -133°; N4-C5-C7-C8 -60°; C13-C14-C15-O16 -26°; C14-C15-O17-H43 178°; N9 on C10 equatorial; C13 on C12 axial; N18 on C19 equatorial; C22 on C21 equatorial; C7 on C21 axial; hydrogen bond O24-H···N9 1.72 Å | 0.30 |
| 3 | C1-C2-N4-C5 176°; C2-N4-C5-C6 65°; N4-C5-C7-C8 -175°; C13-C14-C15-O16 -7°; C14-C15-O17-H43 -179° | 1.14 |
| 4 | C1-C2-N4-C5 174°; C2-N4-C5-C6 63°; N4-C5-C7-C8 -174°; C13-C14-C15-O16 -39°; C14-C15-O17-H43 178°; hydrogen bond O24-H···N9 1.78 Å | 1.76 |
| 5 | C1-C2-N4-C5 180°; C2-N4-C5-C6 -102°; N4-C5-C7-C8 179°; C13-C14-C15-O16 -48°; C14-C15-O17-H43 178° | 2.73 |

## CC(=O)N[C@H](C)CN(C)c1cc(/N=C/c2ncno2)cs1

| conformer | shape | ΔE (kcal/mol) |
| --- | --- | --- |
| 1 | C1-C2-N4-C5 -169°; C2-N4-C5-C6 -141°; N4-C5-C7-N8 -58°; C5-C7-N8-C9 -67°; C7-N8-C10-C11 -150° | 0.00 |
| 2 | C1-C2-N4-C5 -168°; C2-N4-C5-C6 -140°; N4-C5-C7-N8 -56°; C5-C7-N8-C9 -67°; C7-N8-C10-C11 -152° | 0.08 |
| 3 | C1-C2-N4-C5 179°; C2-N4-C5-C6 -155°; N4-C5-C7-N8 -168°; C5-C7-N8-C9 -138°; C7-N8-C10-C11 -11° | 0.67 |
| 4 | C1-C2-N4-C5 178°; C2-N4-C5-C6 -157°; N4-C5-C7-N8 -169°; C5-C7-N8-C9 64°; C7-N8-C10-C11 155° | 1.38 |
| 5 | C1-C2-N4-C5 -169°; C2-N4-C5-C6 -76°; N4-C5-C7-N8 -46°; C5-C7-N8-C9 154°; C7-N8-C10-C11 -3° | 3.34 |

## CC(=O)N[C@H](C)CN(C)c1cc(/N=C\c2ncno2)cs1

| conformer | shape | ΔE (kcal/mol) |
| --- | --- | --- |
| 1 | C1-C2-N4-C5 -174°; C2-N4-C5-C6 -130°; N4-C5-C7-N8 -50°; C5-C7-N8-C9 -66°; C7-N8-C10-C11 30°; hydrogen bond N4-H···N16 2.15 Å | 0.00 |
| 2 | C1-C2-N4-C5 -168°; C2-N4-C5-C6 -140°; N4-C5-C7-N8 -57°; C5-C7-N8-C9 -67°; C7-N8-C10-C11 -151° | 2.89 |
| 3 | C1-C2-N4-C5 -168°; C2-N4-C5-C6 -139°; N4-C5-C7-N8 -56°; C5-C7-N8-C9 -66°; C7-N8-C10-C11 -151° | 2.92 |
| 4 | C1-C2-N4-C5 179°; C2-N4-C5-C6 -82°; N4-C5-C7-N8 -70°; C5-C7-N8-C9 78°; C7-N8-C10-C11 141° | 3.90 |
| 5 | C1-C2-N4-C5 175°; C2-N4-C5-C6 -82°; N4-C5-C7-N8 60°; C5-C7-N8-C9 107°; C7-N8-C10-C11 16° | 4.91 |